**Octopus cut from different solids and heated, 1.5 ps at each temperature, computed**

| cut from | atoms | 300 K | 700 K | 1100 K | 1600 K | 2200 K |
| --- | --- | --- | --- | --- | --- | --- |
| calcium oxide | Ca18O18 | loses its shape without heat | loses its shape without heat | loses its shape without heat | loses its shape without heat | loses its shape without heat |
| silver chloride | Ag17Cl17 | bends but holds | bends but holds | rearranges | loses its order and draws into a ball | loses its order and draws into a ball |
| potassium bromide | K23Br23 | loses its shape without heat | loses its shape without heat | loses its shape without heat | loses its shape without heat | loses its shape without heat |
| gold | Au56 | loses its shape without heat | loses its shape without heat | loses its shape without heat | loses its shape without heat | loses its shape without heat |
| zinc sulfide | Zn10S10 | loses its shape without heat | loses its shape without heat | loses its shape without heat | loses its shape without heat | loses its shape without heat |
| table salt | Na23Cl23 | loses its shape without heat | loses its shape without heat | loses its shape without heat | loses its shape without heat | loses its shape without heat |
| lithium fluoride | Li21F21 | bends but holds | rearranges | loses its order and draws into a ball | loses its order and draws into a ball | loses its order and sheds a piece |
| germanium | Ge17H22 | holds its shape | holds its shape | holds its shape | holds its shape | holds its shape |
| silicon carbide | C7H18Si6 | holds its shape | holds its shape | holds its shape | holds its shape | holds its shape |
| silver | Ag56 | loses its shape without heat | loses its shape without heat | loses its shape without heat | loses its shape without heat | loses its shape without heat |
| zinc oxide | Zn10O10 | loses its shape without heat | loses its shape without heat | loses its shape without heat | loses its shape without heat | loses its shape without heat |
| copper | Cu60 | loses its shape without heat | loses its shape without heat | loses its shape without heat | loses its shape without heat | loses its shape without heat |
| diamond | C23H30 | holds its shape | holds its shape | holds its shape | holds its shape | holds its shape |
| cubic boron nitride | B8H22N8 | holds its shape | holds its shape | loses a piece | loses a piece | breaks up |
| silicon | H16Si10 | holds its shape | holds its shape | holds its shape | holds its shape | holds its shape |